Calculated conformers (isolated molecules, atoms numbered as in the SMILES, hydrogens last, from a machine-learned potential, ±0.4 kJ/mol)

O=C(O)OC[C@@H]1CC[C@]2(C#CC3CN(C#CF)C3)CCN[C@H]2CO1

| conformer | shape | relative energy (kJ/mol) |
| --- | --- | --- |
| 1 | O1-C2-O3-H25 -1°; O1-C2-O4-C5 0°; C2-O4-C5-C6 -75°; O4-C5-C6-C7 -49° | 0.0 |
| 2 | O1-C2-O3-H25 -179°; O1-C2-O4-C5 2°; C2-O4-C5-C6 75°; O4-C5-C6-C7 -165° | 11.0 |
| 3 | O1-C2-O3-H25 1°; O1-C2-O4-C5 0°; C2-O4-C5-C6 104°; O4-C5-C6-C7 -65° | 15.0 |
| 4 | O1-C2-O3-H25 0°; O1-C2-O4-C5 0°; C2-O4-C5-C6 -180°; O4-C5-C6-C7 54° | 16.4 |

CC(=O)ON(C(=O)O)c1ccc(C#N)cc1

| conformer | shape | relative energy (kJ/mol) |
| --- | --- | --- |
| 1 | C1-C2-O4-N5 179°; C2-O4-N5-C6 -81°; O4-N5-C6-O7 179°; N5-C6-O8-H20 180°; O4-N5-C9-C10 8° | 0.0 |
| 2 | C1-C2-O4-N5 -174°; C2-O4-N5-C6 77°; O4-N5-C6-O7 3°; N5-C6-O8-H20 -177°; O4-N5-C9-C10 -50° | 4.7 |
| 3 | C1-C2-O4-N5 2°; C2-O4-N5-C6 -102°; O4-N5-C6-O7 -167°; N5-C6-O8-H20 179°; O4-N5-C9-C10 -171° | 13.2 |
| 4 | C1-C2-O4-N5 -177°; C2-O4-N5-C6 -109°; O4-N5-C6-O7 -177°; N5-C6-O8-H20 -7°; O4-N5-C9-C10 -162° | 17.8 |

CC[C@@H](C)CCS

| conformer | shape | relative energy (kJ/mol) |
| --- | --- | --- |
| 1 | C1-C2-C3-C4 63°; C2-C3-C5-C6 178°; C3-C5-C6-S7 -63°; C5-C6-S7-H21 70° | 0.0 |
| 2 | C1-C2-C3-C4 58°; C2-C3-C5-C6 58°; C3-C5-C6-S7 63°; C5-C6-S7-H21 -70° | 0.5 |
| 3 | C1-C2-C3-C4 63°; C2-C3-C5-C6 176°; C3-C5-C6-S7 -60°; C5-C6-S7-H21 -62° | 0.7 |
| 4 | C1-C2-C3-C4 174°; C2-C3-C5-C6 178°; C3-C5-C6-S7 -177°; C5-C6-S7-H21 61° | 1.0 |
| 5 | C1-C2-C3-C4 58°; C2-C3-C5-C6 59°; C3-C5-C6-S7 59°; C5-C6-S7-H21 60° | 1.1 |

O=C(N[C@@H]1CC[C@@H]2CSCC[C@@H]2C1)[C@@H]1C[C@@H]2CCCS[C@H]2CCN1

| conformer | shape | relative energy (kJ/mol) |
| --- | --- | --- |
| 1 | O1-C2-N3-C4 5°; C2-N3-C4-C5 -157°; O1-C2-C14-C15 -60°; N3 on C4 equatorial; C8 on C7 axial; C11 on C12 equatorial; C6 on C7 equatorial; C13 on C12 axial; C15 on C16 equatorial; C22 on C21 equatorial; hydrogen bond N3-H···N24 2.11 Å | 0.0 |
| 2 | O1-C2-N3-C4 -2°; C2-N3-C4-C5 -91°; O1-C2-C14-C15 -73°; N3 on C4 equatorial; C8 on C7 axial; C11 on C12 equatorial; C6 on C7 equatorial; C13 on C12 axial; C15 on C16 equatorial; C22 on C21 equatorial; hydrogen bond N3-H···N24 2.15 Å | 0.7 |
| 3 | O1-C2-N3-C4 0°; C2-N3-C4-C5 63°; O1-C2-C14-C15 -68°; N3 on C4 equatorial; C8 on C7 axial; C11 on C12 equatorial; C6 on C7 equatorial; C13 on C12 axial; C15 on C16 equatorial; C22 on C21 equatorial; hydrogen bond N3-H···N24 2.10 Å | 3.1 |
| 4 | O1-C2-N3-C4 5°; C2-N3-C4-C5 -160°; O1-C2-C14-C15 -89°; N3 on C4 equatorial; C8 on C7 axial; C11 on C12 equatorial; C6 on C7 equatorial; C13 on C12 axial; C15 on C16 equatorial; C22 on C21 equatorial | 12.4 |
| 5 | O1-C2-N3-C4 2°; C2-N3-C4-C5 -153°; O1-C2-C14-C15 -25° | 30.0 |

O=C(N[C@@H]1CC[C@@H]2CSCC[C@H]2C1)[C@H]1C[C@@H]2CCCS[C@@H]2CCN1

| conformer | shape | relative energy (kJ/mol) |
| --- | --- | --- |
| 1 | O1-C2-N3-C4 2°; C2-N3-C4-C5 -151°; O1-C2-C14-C15 -140°; hydrogen bond N24-H···O1 2.12 Å | 0.0 |
| 2 | O1-C2-N3-C4 7°; C2-N3-C4-C5 -145°; O1-C2-C14-C15 -137°; hydrogen bond N24-H···O1 2.12 Å | 0.7 |
| 3 | O1-C2-N3-C4 -1°; C2-N3-C4-C5 -161°; O1-C2-C14-C15 85° | 2.3 |
| 4 | O1-C2-N3-C4 0°; C2-N3-C4-C5 63°; O1-C2-C14-C15 -151°; hydrogen bond N24-H···O1 2.11 Å | 5.0 |
| 5 | O1-C2-N3-C4 7°; C2-N3-C4-C5 -154°; O1-C2-C14-C15 -105° | 6.3 |

O=C(N[C@@H]1CC[C@H]2CSCC[C@H]2C1)[C@@H]1C[C@@H]2CCCS[C@@H]2CCN1

| conformer | shape | relative energy (kJ/mol) |
| --- | --- | --- |
| 1 | O1-C2-N3-C4 3°; C2-N3-C4-C5 -157°; O1-C2-C14-C15 -84° | 0.0 |
| 2 | O1-C2-N3-C4 -2°; C2-N3-C4-C5 -157°; O1-C2-C14-C15 -37° | 18.5 |
| 3 | O1-C2-N3-C4 7°; C2-N3-C4-C5 61°; O1-C2-C14-C15 -84° | 19.5 |
| 4 | O1-C2-N3-C4 4°; C2-N3-C4-C5 -162°; O1-C2-C14-C15 55° | 21.4 |
| 5 | O1-C2-N3-C4 2°; C2-N3-C4-C5 -154°; O1-C2-C14-C15 25° | 24.3 |